# Conformers, computed (isolated molecules, atoms numbered as in the SMILES, hydrogens last, machine-learned potential, ±0.1 kcal/mol)

## C[C@H]1CCC[C@@H]1Cc1ccccn1

conformer	shape	ΔE (kcal/mol)
1	C5-C6-C7-C8 64°; C6-C7-C8-C9 -108°	0.00
2	C5-C6-C7-C8 180°; C6-C7-C8-C9 108°	0.27
3	C5-C6-C7-C8 171°; C6-C7-C8-C9 126°	0.68
4	C5-C6-C7-C8 -60°; C6-C7-C8-C9 -92°	1.00
5	C5-C6-C7-C8 171°; C6-C7-C8-C9 -67°	1.12

## C[C@H]1CCC[C@H]1NC(=O)O/N=C/c1cc(/C=N\O)sn1

conformer	shape	ΔE (kcal/mol)
1	C5-C6-N7-C8 -163°; C6-N7-C8-O9 4°; N7-C8-O10-N11 2°; C8-O10-N11-C12 -178°; N11-C12-C13-C14 1°	0.00
2	C5-C6-N7-C8 -89°; C6-N7-C8-O9 -7°; N7-C8-O10-N11 -1°; C8-O10-N11-C12 -180°; N11-C12-C13-C14 3°	0.58
3	C5-C6-N7-C8 -100°; C6-N7-C8-O9 -8°; N7-C8-O10-N11 179°; C8-O10-N11-C12 -179°; N11-C12-C13-C14 0°	1.73
4	C5-C6-N7-C8 -90°; C6-N7-C8-O9 -9°; N7-C8-O10-N11 -179°; C8-O10-N11-C12 179°; N11-C12-C13-C14 -1°	1.78
5	C5-C6-N7-C8 -73°; C6-N7-C8-O9 168°; N7-C8-O10-N11 179°; C8-O10-N11-C12 177°; N11-C12-C13-C14 0°	3.09